Acidities of O=C(Nc1ccccc1)c1c[nH]nn1 (calculated, isolated molecules, 298.15 K, from a machine-learned potential, ±2 kJ/mol)

| ion formed | atom | deprotonation enthalpy (kJ/mol) |
| --- | --- | --- |
| O=C(Nc1ccccc1)c1c[n-]nn1 | N | 1367 |
| O=C([N-]c1ccccc1)c1c[nH]nn1 | N | 1455 |